# Computed reaction enthalpies from bond strengths (gas phase, 298.15 K, bond dissociation enthalpies in kJ/mol, ±2 kJ/mol)

C#CCCCCCN(C)C + ammonia (N) -> C#CCCCCN + trimethylamine (CN(C)C); broken C-C in C#CCCCCCN(C)C 338, N-H in ammonia (N) 449; formed C-N in C#CCCCCN 358, C-H in trimethylamine (CN(C)C) 387; ΔH 787 - 745 = 42 kJ/mol